Geometry and vibrations, calculated (isolated molecules, Å, at the energy minimum):

**C[C@H](CCc1ccccc1)c1ccc2cnnnc2c1, C17H17N3**

Harmonic vibrations (cm^-1): 30, 33, 55, 76, 79, 131, 164, 177, 205, 212, 237, 252, 317, 347, 365, 385, 402, 413, 445, 475, 508, 532, 551, 568, 582, 628, 653, 685, 700, 712, 754, 783, 804, 812, 831, 840, 860, 880, 911, 919, 925, 943, 959, 961, 988, 989, 998, 1005, 1018, 1028, 1042, 1052, 1083, 1112, 1124, 1161, 1171, 1175, 1198, 1199, 1217, 1227, 1251, 1268, 1296, 1306, 1322, 1334, 1352, 1362, 1376, 1379, 1385, 1413, 1439, 1442, 1485, 1488, 1491, 1503, 1505, 1519, 1532, 1583, 1626, 1630, 1652, 1670, 3023, 3029, 3030, 3034, 3070, 3076, 3109, 3120, 3161, 3161, 3170, 3179, 3183, 3188, 3191, 3195, 3204
Zero-point energy: 191.0 kcal/mol
Entropy at 298.15 K (vibrations below 60 cm^-1 counted as 60): 540.1 J/(mol K)
Rotational constants (GHz): 0.501, 0.323, 0.241

37
C[C@H](CCc1ccccc1)c1ccc2cnnnc2c1
C 0.25 -0.37 -2.63
C 0.52 -1.84 0.67
H -2.21 3.08 1.85
C 0.83 -0.18 2.43
H -0.83 2.44 -2.15
C 0.99 -0.95 -0.27
H -1.65 -1.22 -2.08
C 0.67 0.07 3.80
H 0.35 -0.74 -3.65
C 1.05 -1.32 -1.73
H 2.55 -1.71 -3.24
H -1.26 3.96 -0.26
C -2.02 2.42 1.02
H 2.99 -0.44 -2.10
N 0.19 -0.81 4.64
H 1.63 1.72 1.78
C -1.25 2.05 -1.23
H 3.06 -2.13 -1.60
C 2.50 -1.41 -2.20
N -0.18 -2.04 4.17
C -2.33 1.06 1.13
H 0.19 -2.83 0.39
N -0.06 -2.36 2.93
H -1.75 0.14 -3.17
H 1.77 1.04 -0.58
C 0.44 -1.46 2.02
H 0.60 -2.31 -1.82
C -1.49 2.91 -0.16
C -2.09 0.21 0.05
H -2.75 0.67 2.04
C 1.33 0.73 1.47
C 1.40 0.34 0.16
H 0.95 1.03 4.22
C -1.54 0.69 -1.13
H -2.33 -0.84 0.14
H 0.72 0.62 -2.62
C -1.24 -0.23 -2.29

**C=C/C=C(\C(=O)O)C(C)C, C8H12O2**

Harmonic vibrations (cm^-1): 36, 81, 113, 158, 173, 212, 241, 279, 311, 337, 365, 391, 423, 500, 565, 611, 636, 674, 779, 811, 894, 929, 936, 948, 971, 985, 1035, 1059, 1132, 1150, 1167, 1207, 1239, 1319, 1324, 1340, 1370, 1397, 1408, 1422, 1461, 1496, 1501, 1515, 1520, 1636, 1686, 1786, 3034, 3035, 3055, 3107, 3113, 3119, 3123, 3144, 3166, 3223, 3246, 3771
Zero-point energy: 116.7 kcal/mol
Entropy at 298.15 K (vibrations below 60 cm^-1 counted as 60): 428.0 J/(mol K)
Rotational constants (GHz): 1.555, 1.059, 0.695

22
C=C/C=C(\C(=O)O)C(C)C
H -0.37 0.04 2.53
C 0.77 -1.71 -0.31
H -1.85 -1.17 0.15
C -1.23 -0.38 0.58
H 1.71 2.93 -1.73
H 0.10 1.64 -0.58
H -1.94 -0.78 2.59
C -0.99 -0.73 2.06
H -1.45 1.75 0.95
H 0.43 -3.54 -0.34
C -1.99 0.93 0.47
C 0.64 0.72 -0.69
C 2.29 2.03 -1.90
H -2.95 0.84 0.98
H -0.49 -1.69 2.17
H 3.21 2.14 -2.46
O -0.11 -2.74 -0.23
C 0.09 -0.39 -0.17
C 1.89 0.84 -1.44
H -2.18 1.20 -0.57
H 2.48 -0.04 -1.60
O 1.95 -1.90 -0.47

**C[S@](=O)[C@H]1CC[C@@H]1c1cccs1, C9H12OS2**

Harmonic vibrations (cm^-1): 23, 49, 64, 119, 143, 185, 211, 230, 240, 338, 358, 399, 486, 492, 532, 590, 640, 661, 701, 708, 750, 768, 844, 851, 877, 911, 917, 935, 950, 957, 976, 1016, 1060, 1095, 1098, 1102, 1108, 1176, 1220, 1233, 1247, 1251, 1263, 1274, 1305, 1330, 1347, 1412, 1454, 1474, 1485, 1487, 1506, 1582, 3042, 3061, 3067, 3070, 3077, 3128, 3142, 3147, 3158, 3208, 3224, 3256
Zero-point energy: 120.1 kcal/mol
Entropy at 298.15 K (vibrations below 60 cm^-1 counted as 60): 460.7 J/(mol K)
Rotational constants (GHz): 1.432, 0.422, 0.387

24
C[S@](=O)[C@H]1CC[C@@H]1c1cccs1
C -0.22 -0.56 0.79
H 1.62 0.48 -2.59
C 0.44 1.39 1.39
S 0.38 -2.22 0.42
H 0.20 1.56 -4.53
C -0.52 -3.05 1.72
O 1.81 -2.24 0.81
H -1.29 -0.52 0.57
H -1.59 -2.94 1.55
C -1.26 2.10 -3.05
H 1.30 1.98 1.68
C 0.08 1.09 -1.22
H 1.10 -0.38 2.51
C 0.67 0.97 -2.45
S -1.43 1.92 -1.35
H -0.24 -4.10 1.69
H -0.58 0.07 2.93
H -0.45 2.02 1.36
H 1.60 0.23 -0.04
C 0.17 0.07 2.15
H -0.24 -2.62 2.68
C -0.10 1.55 -3.50
H -2.02 2.61 -3.61
C 0.57 0.57 0.08

**C[S@](=O)[C@@H]1CC[C@@H]1c1cccs1, C9H12OS2**

Harmonic vibrations (cm^-1): 50, 82, 93, 124, 180, 190, 205, 215, 264, 329, 334, 386, 451, 505, 562, 603, 631, 690, 697, 710, 742, 760, 850, 857, 879, 912, 922, 940, 946, 964, 981, 1007, 1045, 1065, 1089, 1098, 1108, 1157, 1203, 1221, 1245, 1270, 1275, 1283, 1300, 1329, 1378, 1405, 1451, 1473, 1478, 1480, 1499, 1580, 3038, 3049, 3067, 3075, 3086, 3128, 3148, 3154, 3174, 3218, 3235, 3255
Zero-point energy: 120.3 kcal/mol
Entropy at 298.15 K (vibrations below 60 cm^-1 counted as 60): 451.8 J/(mol K)
Rotational constants (GHz): 1.210, 0.568, 0.500

24
C[S@](=O)[C@@H]1CC[C@@H]1c1cccs1
H -0.85 -0.86 2.21
H 0.94 -0.03 -3.81
C -0.14 1.28 2.41
C 0.82 0.03 0.94
S -2.06 0.42 0.68
H 1.73 -2.47 -3.23
C 1.02 -0.37 -0.48
C 0.97 1.51 1.36
H 1.95 1.82 1.71
H 0.26 1.02 3.39
H -3.08 -0.98 -0.90
H 0.42 1.35 -1.62
H 1.46 -0.59 1.58
H -1.31 -1.18 -0.96
C -0.59 0.02 1.63
H 0.62 2.17 0.57
H -0.88 2.07 2.52
C 1.47 -1.69 -2.54
H -2.27 -1.93 0.36
C 1.06 -0.42 -2.80
S 1.55 -1.97 -0.85
C 0.81 0.34 -1.63
O -1.74 1.54 -0.24
C -2.18 -1.08 -0.31

**CS[C@H](C(=O)c1ncccn1)n1ccnc1, C10H10N4OS**

Harmonic vibrations (cm^-1): 30, 38, 42, 82, 95, 108, 144, 163, 196, 218, 250, 292, 326, 367, 402, 424, 494, 628, 636, 648, 671, 700, 723, 730, 763, 785, 818, 852, 855, 874, 878, 910, 989, 996, 1005, 1009, 1015, 1033, 1059, 1094, 1103, 1124, 1134, 1216, 1225, 1251, 1266, 1296, 1316, 1352, 1362, 1400, 1429, 1453, 1472, 1473, 1492, 1520, 1551, 1610, 1618, 1775, 3045, 3128, 3141, 3151, 3182, 3187, 3223, 3258, 3279, 3303
Zero-point energy: 122.5 kcal/mol
Entropy at 298.15 K (vibrations below 60 cm^-1 counted as 60): 508.2 J/(mol K)
Rotational constants (GHz): 1.049, 0.287, 0.280

26
CS[C@H](C(=O)c1ncccn1)n1ccnc1
C 0.79 -2.77 0.57
O 0.68 -0.81 -1.55
H 0.25 5.11 -1.89
H -1.72 -1.60 -1.35
H -0.01 3.34 -3.66
H 0.59 -1.04 3.29
N 0.16 1.78 -2.33
C 0.32 1.48 -1.04
H -3.29 -1.70 -0.51
H 1.42 -3.65 3.54
C -2.21 -1.70 -0.38
C 0.43 3.63 -0.34
C 0.75 -1.81 2.55
H 0.55 4.32 0.48
N 0.53 -1.58 1.21
C 0.27 4.06 -1.64
N 0.45 2.33 -0.03
C 0.13 3.08 -2.62
H 0.26 0.46 1.36
N 1.17 -3.70 1.41
H 0.71 -2.87 -0.49
C -0.02 -0.36 0.70
C 1.14 -3.11 2.65
C 0.39 0.00 -0.71
H -1.91 -2.63 0.11
S -1.85 -0.29 0.68

**CN1CCC[C@H](N(C)C)C1, C8H18N2**

Harmonic vibrations (cm^-1): 45, 112, 155, 192, 232, 256, 261, 286, 330, 364, 393, 406, 429, 456, 496, 513, 569, 806, 862, 879, 912, 937, 986, 1002, 1051, 1066, 1082, 1090, 1113, 1130, 1143, 1161, 1175, 1190, 1204, 1221, 1269, 1296, 1298, 1304, 1321, 1340, 1360, 1388, 1392, 1412, 1426, 1442, 1459, 1473, 1486, 1492, 1496, 1497, 1501, 1509, 1510, 1514, 1518, 1527, 2899, 2902, 2914, 2932, 2939, 2939, 3029, 3041, 3072, 3073, 3088, 3089, 3092, 3098, 3102, 3120, 3140, 3144
Zero-point energy: 163.5 kcal/mol
Entropy at 298.15 K (vibrations below 60 cm^-1 counted as 60): 416.7 J/(mol K)
Rotational constants (GHz): 2.245, 0.907, 0.680

28
CN1CCC[C@H](N(C)C)C1
H 1.06 1.77 3.33
C -0.44 0.48 -0.75
N -0.35 -0.55 -1.77
C -1.12 -0.17 -2.94
H -0.12 1.41 -1.22
H -0.94 -1.12 1.45
C 0.63 2.53 0.97
H 2.19 0.81 2.37
C 0.06 -2.26 -0.09
N 0.29 1.21 1.48
H 0.60 3.24 1.79
C -0.81 -1.83 -1.25
H 1.64 2.56 0.52
H -1.48 0.62 -0.40
H -2.19 -0.04 -2.71
C 0.06 -1.20 1.01
H -0.30 -3.21 0.31
H 0.74 -1.51 1.80
H -1.02 -0.93 -3.71
H 1.08 -2.42 -0.45
H -1.86 -1.76 -0.93
H 0.80 0.04 3.16
H 1.49 0.13 0.11
C 0.44 0.17 0.46
C 1.13 0.94 2.64
H -0.74 0.77 -3.33
H -0.09 2.85 0.22
H -0.76 -2.56 -2.06